## Enthalpies of isomers (calculated, gas phase, 298.15 K)

### C10H16N2O (±0.2 kcal/mol)

isomer: enthalpy above the lowest of these (kcal/mol)
O=C(N[C@H]1C[C@@H]2C[C@@H]21)[C@H]1CCCN1: 1.4
O=C(N[C@H]1C[C@H]2C[C@H]21)[C@H]1CCCN1: 0.0

### C8H12O3 (±0.5 kcal/mol)

O=C(/C=C/C1CCC1)OCO: 13.7
COC(=O)C/C=C\CC(C)=O: 0.0